# Reaction enthalpies from bond strengths (calculated, gas phase, 298.15 K, bond dissociation enthalpies in kcal/mol, from a machine-learned potential, ±0.5 kcal/mol)

COC1CCN(OC(C)=O)C(=O)C1 + ammonia, N → acetamide, CC(N)=O + COC1CCN(O)C(=O)C1; broken C-O in COC1CCN(OC(C)=O)C(=O)C1 72.1, N-H in ammonia, N 107.2; formed C-N in acetamide, CC(N)=O 98.0, O-H in COC1CCN(O)C(=O)C1 83.7; ΔH 179.3 - 181.7 = -2.4 kcal/mol

CCCNCS(C)(=O)=O + hydrogen chloride, Cl → CS(=O)(=O)CNCCCCl + hydrogen, [H][H]; broken C-H in CCCNCS(C)(=O)=O 101.0, Cl-H in hydrogen chloride, Cl 103.0; formed C-Cl in CS(=O)(=O)CNCCCCl 85.1, H-H in hydrogen, [H][H] 104.1; ΔH 204.0 - 189.2 = 14.8 kcal/mol